## Calculated effects of one substituent (isolated molecules, 298.15 K, ±0.5 kcal/mol)

### Bond dissociation enthalpy

substituent,molecule,product,bond dissociation enthalpy (kcal/mol)
phenyl,c1ccc(COCc2ccncc2)cc1,[CH2]c1ccccc1 + [O]Cc1ccncc1,73.9
trimethylsilyl,C[Si](C)(C)COCc1ccncc1,[CH2][Si](C)(C)C + [O]Cc1ccncc1,80.6
H,COCc1ccncc1,[CH3] + [O]Cc1ccncc1,83.8
acetamido,CC(=O)NCOCc1ccncc1,[CH2]NC(C)=O + [O]Cc1ccncc1,84.9
methoxy,COCOCc1ccncc1,[CH2]OC + [O]Cc1ccncc1,89.0

substituent,molecule,product,bond dissociation enthalpy (kcal/mol)
hydroxymethyl,C#CCOC(=O)NCCO,C#CCO[C]=O + [NH]CCO,102.0
ethyl,C#CCOC(=O)NCCC,C#CCO[C]=O + CCC[NH],102.4
isopropyl,C#CCOC(=O)NCC(C)C,C#CCO[C]=O + CC(C)C[NH],102.5
trifluoromethyl,C#CCOC(=O)NCC(F)(F)F,C#CCO[C]=O + [NH]CC(F)(F)F,102.7
methoxy,C#CCOC(=O)NCOC,C#CCO[C]=O + COC[NH],103.2

### Deprotonation enthalpy

substituent,molecule,product,deprotonation enthalpy (kcal/mol)
4-(trifluoromethyl)phenyl,O=C(c1ccc(C(F)(F)F)cc1)C1CO1,O=C(c1ccc(C(F)(F)F)cc1)[C-]1CO1,360.3
2-furyl,O=C(c1ccco1)C1CO1,O=C(c1ccco1)[C-]1CO1,370.1
acetamido,CC(=O)NC(=O)C1CO1,CC(=O)NC(=O)[C-]1CO1,370.4
allyl,C=CCC(=O)C1CO1,C=CCC(=O)[C-]1CO1,374.8
cyclobutyl,O=C(C1CCC1)C1CO1,O=C([C-]1CO1)C1CCC1,376.0